## Acidities, calculated (isolated molecules, 298.15 K, ±2 kJ/mol)

### CN(C)COC(=O)NCCc1ccccc1

ion formed,atom,deprotonation enthalpy (kJ/mol)
CN(C)COC(=O)[N-]CCc1ccccc1,N,1491

### CC(=O)NCOC(=O)NCN

ion formed,atom,deprotonation enthalpy (kJ/mol)
CC(=O)NCOC(=O)[N-]CN,N,1461
CC(=O)[N-]COC(=O)NCN,N,1485
[CH2-]C(=O)NCOC(=O)NCN,C,1530